A relaxed molecule, calculated positions (Å). Atoms in the order of the SMILES, hydrogens last

atom x y z
C1 2.135 -0.954 -2.182
O2 1.338 0.008 -1.479
C3 1.480 -0.028 -0.149
O4 2.250 -0.748 0.431
C5 0.542 0.936 0.522
C6 -0.814 0.317 0.744
O7 -1.068 -0.824 0.369
N8 -1.698 1.164 1.401
C9 -2.882 0.705 1.640
O10 -3.368 -0.474 1.337
H11 1.849 -1.959 -1.886
H12 1.929 -0.788 -3.234
H13 3.187 -0.801 -1.965
H14 0.944 1.227 1.490
H15 0.403 1.838 -0.073
H16 -3.595 1.340 2.154
H17 -2.632 -0.955 0.878

SMILES: COC(=O)CC(=O)/N=C\O